## Tautomeric equilibria (calculated, isolated molecules, 298.15 K, machine-learned potential, ±0.5 kcal/mol)

| tautomer A | tautomer B | ΔH (A to B) (kcal/mol) | ΔG (A to B) (kcal/mol) |
| --- | --- | --- | --- |
| COC(=O)C1COC(C=O)C1 | COC(O)=C1COC(=CO)C1 | 33.0 | 32.1 |
| COC(=O)C1COC(C=O)C1 | COC(O)=C1COC(C=O)C1 | 27.8 | 26.8 |
| COC(=O)C1COC(C=O)C1 | COC(=O)C1COC(=CO)C1 | 4.8 | 4.6 |
| COC(=O)C1COC(CN)C1 | COC(O)=C1COC(CN)C1 | 27.9 | 27.1 |
| COC(=O)C1COC(Cc2ccccc2)C1 | COC(O)=C1COC(Cc2ccccc2)C1 | 28.1 | 27.1 |